## Computed geometry and vibrations (isolated molecules, Å, at the energy minimum)

### CN[C@@]1([C@H](CCc2nnco2)C(=O)O)CCC[C@H]1B(O)O, C12H20BN3O5

41
CN[C@@]1([C@H](CCc2nnco2)C(=O)O)CCC[C@H]1B(O)O
C -2.2859 0.8446 1.0182
N -1.5574 1.0703 -0.2264
C -0.7586 -0.0477 -0.7271
C 0.3528 -0.4631 0.3064
C 1.3715 0.6433 0.5703
C 2.3564 0.3120 1.6897
C 1.7032 0.2559 3.0220
N 0.5456 0.7019 3.3709
N 0.4131 0.4268 4.7418
C 1.5043 -0.1584 5.0791
O 2.3785 -0.3104 4.0563
C 1.0936 -1.7013 -0.1309
O 2.0654 -1.7175 -0.8467
O 0.5691 -2.8334 0.3817
C -1.6984 -1.2451 -1.0091
C -1.2260 -1.8405 -2.3303
C -0.8892 -0.5931 -3.1359
C -0.1618 0.3185 -2.1311
B -0.2672 1.8546 -2.4876
O -1.0973 2.2626 -3.4832
O 0.4704 2.8309 -1.8574
H -2.8922 1.7248 1.2230
H -2.9617 0.0001 0.8971
H -1.6488 0.6626 1.8888
H -0.9885 1.9006 -0.1279
H -0.1649 -0.7083 1.2336
H 1.9558 0.8071 -0.3372
H 0.8444 1.5614 0.8327
H 2.8565 -0.6386 1.5000
H 3.1429 1.0682 1.7300
H 1.7866 -0.5288 6.0469
H 1.0959 -3.5601 0.0236
H -2.7011 -0.8394 -1.1507
H -1.7312 -1.9605 -0.1891
H -0.3337 -2.4545 -2.1920
H -1.9866 -2.4654 -2.7967
H -0.2819 -0.7919 -4.0180
H -1.8090 -0.1127 -3.4708
H 0.8949 0.0314 -2.1305
H -1.0618 3.2144 -3.6023
H 1.1023 2.4789 -1.2310

Harmonic vibrations (cm^-1): 23, 28, 51, 54, 69, 81, 88, 124, 134, 137, 161, 174, 198, 214, 232, 233, 281, 289, 314, 321, 350, 386, 439, 446, 484, 504, 526, 538, 554, 570, 597, 633, 644, 650, 668, 683, 694, 703, 770, 798, 821, 855, 874, 885, 894, 921, 948, 959, 965, 975, 989, 1000, 1014, 1024, 1030, 1035, 1057, 1078, 1091, 1107, 1119, 1132, 1156, 1161, 1168, 1186, 1204, 1213, 1231, 1235, 1256, 1265, 1276, 1301, 1308, 1328, 1333, 1341, 1349, 1359, 1383, 1396, 1415, 1418, 1428, 1462, 1490, 1492, 1494, 1501, 1504, 1510, 1518, 1541, 1563, 1624, 1791, 3014, 3028, 3042, 3046, 3051, 3055, 3057, 3088, 3092, 3095, 3098, 3105, 3109, 3117, 3127, 3300, 3533, 3756, 3853, 3887
Zero-point energy: 893 kJ/mol
Entropy at 298.15 K (vibrations below 60 cm^-1 counted as 60): 617.9 J/(mol K)
Rotational constants (GHz): 0.504, 0.205, 0.186

### CNC1([C@@](CN)(OC)Sc2ncc(O)s2)CCCC1, C12H21N3O2S2

40
CNC1([C@@](CN)(OC)Sc2ncc(O)s2)CCCC1
C 1.0129 -3.0582 -1.0902
N 0.8603 -2.1914 0.0719
C -0.0553 -1.0417 -0.0916
C 0.1350 -0.1964 1.2005
C -0.0936 -0.9949 2.5061
N 1.0097 -1.8855 2.8448
O 1.4084 0.3635 1.0966
C 1.9237 0.9955 2.2622
S -1.1964 1.1259 1.4130
C -0.8918 2.3325 0.1919
N -1.7291 2.6374 -0.7569
C -1.2767 3.6895 -1.5108
C -0.0691 4.1944 -1.1339
O 0.6003 5.1817 -1.7745
S 0.5384 3.3313 0.2311
C -1.5110 -1.5385 -0.2669
C -2.0796 -0.7908 -1.4735
C -0.8624 -0.5760 -2.3704
C 0.2453 -0.2209 -1.3772
H 0.0849 -3.5874 -1.2965
H 1.3147 -2.5383 -2.0053
H 1.7712 -3.8044 -0.8597
H 1.7698 -1.7995 0.2930
H -1.0586 -1.5009 2.4063
H -0.1988 -0.2770 3.3209
H 1.0175 -2.6538 2.1873
H 0.8592 -2.2555 3.7736
H 2.1720 0.2542 3.0188
H 1.2052 1.7141 2.6630
H 2.8195 1.5210 1.9442
H -1.8608 4.0576 -2.3381
H 1.2651 5.5605 -1.1963
H -1.4935 -2.6113 -0.4554
H -2.1105 -1.3814 0.6268
H -2.8820 -1.3411 -1.9635
H -2.4729 0.1766 -1.1598
H -0.6210 -1.5010 -2.8989
H -1.0173 0.2025 -3.1167
H 1.2470 -0.4357 -1.7474
H 0.2204 0.8434 -1.1683

Harmonic vibrations (cm^-1): 42, 49, 56, 84, 85, 93, 139, 150, 160, 170, 184, 190, 203, 226, 234, 245, 272, 278, 308, 323, 344, 357, 362, 375, 380, 393, 441, 464, 495, 512, 545, 568, 602, 612, 624, 701, 709, 738, 769, 826, 834, 839, 855, 875, 897, 928, 930, 972, 981, 1014, 1024, 1045, 1055, 1075, 1081, 1109, 1128, 1142, 1166, 1171, 1182, 1186, 1187, 1193, 1224, 1239, 1245, 1256, 1259, 1276, 1292, 1324, 1342, 1349, 1355, 1369, 1370, 1438, 1442, 1456, 1465, 1482, 1489, 1494, 1500, 1502, 1509, 1515, 1520, 1533, 1535, 1591, 1631, 3002, 3019, 3024, 3038, 3057, 3070, 3074, 3079, 3088, 3093, 3108, 3111, 3120, 3126, 3148, 3155, 3240, 3491, 3499, 3593, 3849
Zero-point energy: 880 kJ/mol
Entropy at 298.15 K (vibrations below 60 cm^-1 counted as 60): 608.8 J/(mol K)
Rotational constants (GHz): 0.508, 0.254, 0.213